Tautomeric equilibria (computed, isolated molecules, 298.15 K, ±0.4 kcal/mol)

tautomer A	tautomer B	ΔH (A to B) (kcal/mol)	ΔG (A to B) (kcal/mol)
C=CCC(=O)NCOC	C=CCC(O)=NCOC	13.2	13.5
C=CCC(=O)NCOC	C=CC=C(O)NCOC	19.1	19.6
C=CCCC(=O)NC	C=CCC=C(O)NC	23.1	24.3
C=CCCC(=O)NC	C=CCCC(O)=NC	13.7	14.1